Computed reaction thermochemistry (gas phase, 298.15 K, ±1.7 to 4 kJ/mol)

{"reaction": "COC(=O)CC([SiH3])Cl + hydrogen chloride (Cl) ⇌ COC(=O)CC[SiH3] + chlorine (ClCl)", "heat_of_reaction_kj_per_mol": 114.0}
{"reaction": "COC(=O)C(Cl)C[SiH3] + hydrogen chloride (Cl) ⇌ COC(=O)CC[SiH3] + chlorine (ClCl)", "heat_of_reaction_kj_per_mol": 110.7}
{"reaction": "methanol (CO) + O=C(O)CC[SiH3] ⇌ COC(=O)CC[SiH3] + water (O)", "heat_of_reaction_kj_per_mol": -20.3}
{"reaction": "CC[SiH3] + methyl acetate (COC(C)=O) ⇌ COC(=O)CC[SiH3] + methane (C)", "heat_of_reaction_kj_per_mol": -11.7}
{"reaction": "CCC[SiH3] + methyl formate (COC=O) ⇌ COC(=O)CC[SiH3] + methane (C)", "heat_of_reaction_kj_per_mol": -40.3}
{"reaction": "COC(=O)CCc1ccc(C#N)cc1Cl + hydrogen chloride (Cl) ⇌ COC(=O)CCc1ccc(C#N)cc1 + chlorine (ClCl)", "heat_of_reaction_kj_per_mol": 121.7}
{"reaction": "CCc1ccc(C#N)cc1 + methyl acetate (COC(C)=O) ⇌ COC(=O)CCc1ccc(C#N)cc1 + methane (C)", "heat_of_reaction_kj_per_mol": -12.9}
{"reaction": "CCCc1ccc(C#N)cc1 + methyl formate (COC=O) ⇌ COC(=O)CCc1ccc(C#N)cc1 + methane (C)", "heat_of_reaction_kj_per_mol": -41.3}
{"reaction": "COC(=O)CCc1ccc(C#N)c(Cl)c1 + hydrogen chloride (Cl) ⇌ COC(=O)CCc1ccc(C#N)cc1 + chlorine (ClCl)", "heat_of_reaction_kj_per_mol": 114.9}
{"reaction": "COC(=O)CCc1ccc(C#N)c([N+](=O)[O-])c1 + water (O) ⇌ COC(=O)CCc1ccc(C#N)cc1 + nitric acid (O[N+](=O)[O-])", "heat_of_reaction_kj_per_mol": 100.9}
{"reaction": "COC(=O)CCc1ccc(C(N)=O)cc1 ⇌ COC(=O)CCc1ccc(C#N)cc1 + water (O)", "heat_of_reaction_kj_per_mol": 72.0}
{"reaction": "methanol (CO) + N#Cc1ccc(CCC(=O)O)cc1 ⇌ COC(=O)CCc1ccc(C#N)cc1 + water (O)", "heat_of_reaction_kj_per_mol": -21.6}
{"reaction": "COC(=O)CC(Cl)c1ccc(C#N)cc1 + hydrogen chloride (Cl) ⇌ COC(=O)CCc1ccc(C#N)cc1 + chlorine (ClCl)", "heat_of_reaction_kj_per_mol": 117.9}
{"reaction": "COCCN + hydrogen bromide (Br) ⇌ COCCBr + ammonia (N)", "heat_of_reaction_kj_per_mol": -17.3}
{"reaction": "methyl vinyl ether (C=COC) + hydrogen bromide (Br) ⇌ COCCBr", "heat_of_reaction_kj_per_mol": -50.3}
{"reaction": "bromoethane (CCBr) + dimethyl ether (COC) ⇌ COCCBr + methane (C)", "heat_of_reaction_kj_per_mol": -19.5}
{"reaction": "bromomethane (CBr) + CCOC ⇌ COCCBr + methane (C)", "heat_of_reaction_kj_per_mol": -13.4}
{"reaction": "COCCCl + hydrogen bromide (Br) ⇌ COCCBr + hydrogen chloride (Cl)", "heat_of_reaction_kj_per_mol": -9.4}
{"reaction": "COCC(Cl)Br + hydrogen chloride (Cl) ⇌ COCCBr + chlorine (ClCl)", "heat_of_reaction_kj_per_mol": 107.3}
{"reaction": "ClCOCCBr + hydrogen chloride (Cl) ⇌ COCCBr + chlorine (ClCl)", "heat_of_reaction_kj_per_mol": 132.9}
{"reaction": "COCCC(N)=O ⇌ COCCC#N + water (O)", "heat_of_reaction_kj_per_mol": 78.6}
{"reaction": "CCC#N + dimethyl ether (COC) ⇌ COCCC#N + methane (C)", "heat_of_reaction_kj_per_mol": -20.8}
{"reaction": "hydrogen cyanide (C#N) + CCCOC ⇌ COCCC#N + methane (C)", "heat_of_reaction_kj_per_mol": -39.2}
{"reaction": "N#CCCOCCl + hydrogen chloride (Cl) ⇌ COCCC#N + chlorine (ClCl)", "heat_of_reaction_kj_per_mol": 131.4}
{"reaction": "COC(Cl)CC#N + hydrogen chloride (Cl) ⇌ COCCC#N + chlorine (ClCl)", "heat_of_reaction_kj_per_mol": 137.0}
{"reaction": "COCC(Cl)C(N)=O + hydrogen chloride (Cl) ⇌ COCCC(N)=O + chlorine (ClCl)", "heat_of_reaction_kj_per_mol": 113.4}
{"reaction": "CCC(N)=O + dimethyl ether (COC) ⇌ COCCC(N)=O + methane (C)", "heat_of_reaction_kj_per_mol": -29.4}
{"reaction": "COCCC(=O)O + ammonia (N) ⇌ COCCC(N)=O + water (O)", "heat_of_reaction_kj_per_mol": -9.2}
{"reaction": "acetamide (CC(N)=O) + CCOC ⇌ COCCC(N)=O + methane (C)", "heat_of_reaction_kj_per_mol": -16.5}
{"reaction": "COC(Cl)CC(N)=O + hydrogen chloride (Cl) ⇌ COCCC(N)=O + chlorine (ClCl)", "heat_of_reaction_kj_per_mol": 138.9}
{"reaction": "ethylcyclopropane (CCC1CC1) + dimethyl ether (COC) ⇌ COCCC1CC1 + methane (C)", "heat_of_reaction_kj_per_mol": -24.1}
{"reaction": "COCCC1(Cl)CC1 + hydrogen chloride (Cl) ⇌ COCCC1CC1 + chlorine (ClCl)", "heat_of_reaction_kj_per_mol": 127.4}
{"reaction": "methylcyclopropane (CC1CC1) + CCOC ⇌ COCCC1CC1 + methane (C)", "heat_of_reaction_kj_per_mol": -11.8}
{"reaction": "CCCCCOC ⇌ COCCC1CC1 + hydrogen ([H][H])", "heat_of_reaction_kj_per_mol": 150.6}
{"reaction": "COCCC1CC1Cl + hydrogen chloride (Cl) ⇌ COCCC1CC1 + chlorine (ClCl)", "heat_of_reaction_kj_per_mol": 119.3}
{"reaction": "COCCC(C)C ⇌ COCCC1CC1 + hydrogen ([H][H])", "heat_of_reaction_kj_per_mol": 156.6}
{"reaction": "COCCC(Cl)C(C)(C)C + hydrogen chloride (Cl) ⇌ COCCCC(C)(C)C + chlorine (ClCl)", "heat_of_reaction_kj_per_mol": 132.9}
{"reaction": "isobutane (CC(C)C) + CCCCOC ⇌ COCCCC(C)(C)C + methane (C)", "heat_of_reaction_kj_per_mol": -17.9}
{"reaction": "COC(Cl)CCC(C)(C)C + hydrogen chloride (Cl) ⇌ COCCCC(C)(C)C + chlorine (ClCl)", "heat_of_reaction_kj_per_mol": 147.5}
{"reaction": "neopentane (CC(C)(C)C) + CCCOC ⇌ COCCCC(C)(C)C + methane (C)", "heat_of_reaction_kj_per_mol": -6.0}
{"reaction": "COCC(Cl)CC(C)=O + hydrogen chloride (Cl) ⇌ COCCCC(C)=O + chlorine (ClCl)", "heat_of_reaction_kj_per_mol": 125.6}
{"reaction": "ethane (CC) + COCCCC=O ⇌ COCCCC(C)=O + methane (C)", "heat_of_reaction_kj_per_mol": -41.8}
{"reaction": "COCCCC(C)(O)OC ⇌ COCCCC(C)=O + methanol (CO)", "heat_of_reaction_kj_per_mol": 33.2}
{"reaction": "COCCCC(C)=NO + water (O) ⇌ COCCCC(C)=O + hydroxylamine (NO)", "heat_of_reaction_kj_per_mol": 41.0}
{"reaction": "CN=C(C)CCCOC + water (O) ⇌ COCCCC(C)=O + methylamine (CN)", "heat_of_reaction_kj_per_mol": -3.3}
{"reaction": "COCCCC(=O)CCl + hydrogen chloride (Cl) ⇌ COCCCC(C)=O + chlorine (ClCl)", "heat_of_reaction_kj_per_mol": 106.2}
{"reaction": "COCCCC(C)O ⇌ COCCCC(C)=O + hydrogen ([H][H])", "heat_of_reaction_kj_per_mol": 60.0}
{"reaction": "COCCCC(C)(O)O ⇌ COCCCC(C)=O + water (O)", "heat_of_reaction_kj_per_mol": 18.8}